## Electron affinities of radicals, calculated (gas phase, 298.15 K, ±0.5 kcal/mol)

radical: anion | electron affinity (kcal/mol)
[CH2]S(=O)(=O)OCCCl: [CH2-]S(=O)(=O)OCCCl | 61.2